Computed isomers (gas phase, 298.15 K, ±0.2 kcal/mol)

C11H18N6O:

isomer	relative enthalpy (kcal/mol)
C(=N/c1c[nH]nn1)/[C@@H]1CN[C@@H]2OCCNC[C@@H]2C1	0.0
C(=N/c1c[nH]nn1)/[C@@H]1CN[C@H]2OCCNC[C@H]2C1	0.5
C(=N/c1c[nH]nn1)/[C@@H]1CN[C@@H]2OCCNC[C@H]2C1	1.2
C(=N/c1c[nH]nn1)/[C@@H]1CN[C@H]2OCCNC[C@@H]2C1	2.0

C7H9BO3:

isomer	relative enthalpy (kcal/mol)
O=C[C@H]1C=C[C@@H](B(O)O)C=C1	0.0
O=C[C@H]1C=C[C@H](B(O)O)C=C1	3.2